Bonds broken and formed, computed (gas phase, 298.15 K, bond dissociation enthalpies in kcal/mol, machine-learned potential, ±0.5 kcal/mol)

C#Cc1ccc(N)cn1 + OO → C#CO + Nc1ccc(O)nc1
Broken: C-C in C#Cc1ccc(N)cn1 134.6, O-O in OO 50.1
Formed: C-O in C#CO 122.4, C-O in Nc1ccc(O)nc1 113.9
ΔH = 184.7 - 236.3 = -51.6 kcal/mol